Calculated enthalpies of homolysis (isolated molecules, 298.15 K, machine-learned potential, ±2 kJ/mol)

NC(=O)c1csc(C=O)n1:

bond	radicals formed	enthalpy of homolysis (kJ/mol)
C-N	[NH2] + O=[C]c1csc(C=O)n1	435
C-C	N[C]=O + O=Cc1n[c]cs1	443
C-C	NC(=O)c1cs[c]n1 + [CH]=O	408
N-H	[NH]C(=O)c1csc(C=O)n1 + [H]	487
C-H	NC(=O)c1[c]sc(C=O)n1 + [H]	504
C-H	NC(=O)c1csc([C]=O)n1 + [H]	388

NC(=O)c1csc(Cc2ccccc2)n1:

bond	radicals formed	enthalpy of homolysis (kJ/mol)
C-N	[NH2] + O=[C]c1csc(Cc2ccccc2)n1	432
C-C	N[C]=O + [c]1csc(Cc2ccccc2)n1	443
C-C	NC(=O)c1cs[c]n1 + [CH2]c1ccccc1	388
C-C	[CH2]c1nc(C(N)=O)cs1 + [c]1ccccc1	377
N-H	[NH]C(=O)c1csc(Cc2ccccc2)n1 + [H]	485
C-H	NC(=O)c1[c]sc(Cc2ccccc2)n1 + [H]	503
C-H	NC(=O)c1csc([CH]c2ccccc2)n1 + [H]	336
C-H	NC(=O)c1csc(Cc2[c]cccc2)n1 + [H]	472
C-H	NC(=O)c1csc(Cc2c[c]ccc2)n1 + [H]	472
C-H	NC(=O)c1csc(Cc2cc[c]cc2)n1 + [H]	473

NC(=O)c1csc(Cl)n1:

bond	radicals formed	enthalpy of homolysis (kJ/mol)
C-N	[NH2] + O=[C]c1csc(Cl)n1	436
C-C	N[C]=O + Clc1n[c]cs1	445
C-Cl	NC(=O)c1cs[c]n1 + [Cl]	391
N-H	[NH]C(=O)c1csc(Cl)n1 + [H]	488
C-H	NC(=O)c1[c]sc(Cl)n1 + [H]	505

NC(=O)c1csc([N+](=O)[O-])n1:

bond	radicals formed	enthalpy of homolysis (kJ/mol)
C-N	[NH2] + O=[C]c1csc([N+](=O)[O-])n1	440
C-C	N[C]=O + O=[N+]([O-])c1n[c]cs1	446
N-H	[NH]C(=O)c1csc([N+](=O)[O-])n1 + [H]	491
C-H	NC(=O)c1[c]sc([N+](=O)[O-])n1 + [H]	505
C-N	NC(=O)c1cs[c]n1 + O=[N+][O-]	274